# Deprotonation enthalpies, calculated (isolated molecules, 298.15 K, from a machine-learned potential, ±2 kJ/mol)

## NCCNS(=O)(=O)c1cccc(Br)c1

ion formed: atom | deprotonation enthalpy (kJ/mol)
NCC[N-]S(=O)(=O)c1cccc(Br)c1: N | 1411.4

## CC(S)CS

CC([S-])CS: S | 1439.2
CC(S)C[S-]: S | 1442.6